## Enthalpies of homolysis, computed (isolated molecules, 298.15 K, ±0.03 eV)

### C#Cc1cc(C=O)cc(-c2ccccc2)c1

bond,radicals formed,enthalpy of homolysis (eV)
C-C,[C]#C + O=Cc1c[c]cc(-c2ccccc2)c1,6.050
C-C,C#Cc1c[c]cc(-c2ccccc2)c1 + [CH]=O (formyl radical),4.289
C-C,C#Cc1c[c]cc(C=O)c1 + [c]1ccccc1 (phenyl radical),5.137
C-H,[C]#Cc1cc(C=O)cc(-c2ccccc2)c1 + [H] (hydrogen atom),5.703
C-H,C#Cc1[c]c(C=O)cc(-c2ccccc2)c1 + [H] (hydrogen atom),4.987
C-H,C#Cc1cc([C]=O)cc(-c2ccccc2)c1 + [H] (hydrogen atom),3.955
C-H,C#Cc1cc(C=O)[c]c(-c2ccccc2)c1 + [H] (hydrogen atom),4.988
C-H,C#Cc1cc(C=O)cc(-c2[c]cccc2)c1 + [H] (hydrogen atom),4.892
C-H,C#Cc1cc(C=O)cc(-c2c[c]ccc2)c1 + [H] (hydrogen atom),4.890
C-H,C#Cc1cc(C=O)cc(-c2cc[c]cc2)c1 + [H] (hydrogen atom),4.903
C-H,C#Cc1[c]c(-c2ccccc2)cc(C=O)c1 + [H] (hydrogen atom),4.939

### C#Cc1cc(CC)cc(C(=O)OC)c1

bond,radicals formed,enthalpy of homolysis (eV)
C-C,[C]#C + CCc1c[c]cc(C(=O)OC)c1,6.056
C-C,C#Cc1c[c]cc(C(=O)OC)c1 + [CH2]C (ethyl radical),4.471
C-C,C#Cc1cc([CH2])cc(C(=O)OC)c1 + [CH3] (methyl radical),3.393
C-C,C#Cc1c[c]cc(CC)c1 + CO[C]=O,4.671
C-O,C#Cc1cc([C]=O)cc(CC)c1 + C[O] (methoxy radical),4.374
C-O,C#Cc1cc(CC)cc(C([O])=O)c1 + [CH3] (methyl radical),3.808
C-H,[C]#Cc1cc(CC)cc(C(=O)OC)c1 + [H] (hydrogen atom),5.680
C-H,C#Cc1[c]c(CC)cc(C(=O)OC)c1 + [H] (hydrogen atom),4.940
C-H,C#Cc1cc([CH]C)cc(C(=O)OC)c1 + [H] (hydrogen atom),3.812
C-H,C#Cc1cc(C[CH2])cc(C(=O)OC)c1 + [H] (hydrogen atom),4.421
C-H,C#Cc1cc(CC)[c]c(C(=O)OC)c1 + [H] (hydrogen atom),4.943
C-H,C#Cc1cc(CC)cc(C(=O)O[CH2])c1 + [H] (hydrogen atom),4.303
C-H,C#Cc1[c]c(C(=O)OC)cc(CC)c1 + [H] (hydrogen atom),4.996

### C#Cc1cc(CO)cc(OC)c1

bond,radicals formed,enthalpy of homolysis (eV)
C-C,[C]#C + COc1c[c]cc(CO)c1,6.050
C-C,C#Cc1c[c]cc(OC)c1 + [CH2]O,4.314
C-O,C#Cc1cc([CH2])cc(OC)c1 + [OH] (hydroxyl radical),3.542
C-O,C#Cc1c[c]cc(CO)c1 + C[O] (methoxy radical),4.429
C-O,C#Cc1cc([O])cc(CO)c1 + [CH3] (methyl radical),2.871
C-H,[C]#Cc1cc(CO)cc(OC)c1 + [H] (hydrogen atom),5.665
C-H,C#Cc1[c]c(CO)cc(OC)c1 + [H] (hydrogen atom),4.985
C-H,C#Cc1cc([CH]O)cc(OC)c1 + [H] (hydrogen atom),3.604
O-H,C#Cc1cc(C[O])cc(OC)c1 + [H] (hydrogen atom),4.556
C-H,C#Cc1cc(CO)[c]c(OC)c1 + [H] (hydrogen atom),4.929
C-H,C#Cc1cc(CO)cc(O[CH2])c1 + [H] (hydrogen atom),4.248
C-H,C#Cc1[c]c(OC)cc(CO)c1 + [H] (hydrogen atom),4.958